**Conformers of CC(C)[C@]1(Cl)NCS[C@H]2NC[C@@H](O)CC[C@H]21, calculated (gas phase, atoms numbered as in the SMILES, hydrogens last, ±0.1 kcal/mol)**

| conformer | shape | energy above the lowest (kcal/mol) |
| --- | --- | --- |
| 1 | C1-C2-C4-Cl5 -174°; C11-C12-O13-H32 44° | 0.00 |
| 2 | C1-C2-C4-Cl5 66°; C11-C12-O13-H32 -57°; C2 on C4 equatorial; Cl5 on C4 axial; N10 on C9 axial; C15 on C16 equatorial | 1.13 |
| 3 | C1-C2-C4-Cl5 66°; C11-C12-O13-H32 58°; C2 on C4 equatorial; Cl5 on C4 axial; N10 on C9 axial; C15 on C16 equatorial | 2.09 |
| 4 | C1-C2-C4-Cl5 -167°; C11-C12-O13-H32 -172°; C2 on C4 equatorial; Cl5 on C4 axial; N10 on C9 axial; C15 on C16 equatorial | 2.86 |
| 5 | C1-C2-C4-Cl5 -167°; C11-C12-O13-H32 -53°; C2 on C4 equatorial; Cl5 on C4 axial; N10 on C9 axial; C15 on C16 equatorial | 3.46 |